# Conformers, computed (isolated molecules, atoms numbered as in the SMILES, hydrogens last, from a machine-learned potential, ±0.4 kJ/mol)

## OCCCSSCBr

{"conformer": "1", "shape": "H9-O1-C2-C3 -81°; O1-C2-C3-C4 59°; C2-C3-C4-S5 67°; C3-C4-S5-S6 -163°; C4-S5-S6-C7 96°", "delta_e_kj_per_mol": 0.00}
{"conformer": "2", "shape": "H9-O1-C2-C3 -70°; O1-C2-C3-C4 -60°; C2-C3-C4-S5 -66°; C3-C4-S5-S6 -61°; C4-S5-S6-C7 -91°", "delta_e_kj_per_mol": 1.78}
{"conformer": "3", "shape": "H9-O1-C2-C3 174°; O1-C2-C3-C4 -62°; C2-C3-C4-S5 -71°; C3-C4-S5-S6 166°; C4-S5-S6-C7 91°", "delta_e_kj_per_mol": 5.28}
{"conformer": "4", "shape": "H9-O1-C2-C3 67°; O1-C2-C3-C4 174°; C2-C3-C4-S5 62°; C3-C4-S5-S6 53°; C4-S5-S6-C7 87°", "delta_e_kj_per_mol": 5.86}
{"conformer": "5", "shape": "H9-O1-C2-C3 -71°; O1-C2-C3-C4 -60°; C2-C3-C4-S5 -68°; C3-C4-S5-S6 -67°; C4-S5-S6-C7 -86°", "delta_e_kj_per_mol": 7.18}

17
OCCCSSCBr conformer 1, 0.00 kJ/mol
O 0.8464 -1.9807 -0.5774
C -0.5061 -1.9739 -0.1555
C -0.6769 -1.3566 1.2249
C -0.1777 0.0788 1.3184
S -1.2282 1.1549 0.2831
S -0.1086 2.8360 0.0808
C 0.6935 2.5767 -1.4928
Br 2.1374 1.2558 -1.4907
H 1.0626 -1.1116 -0.9255
H -0.8220 -3.0151 -0.1238
H -1.1342 -1.4583 -0.8856
H -1.7298 -1.4115 1.5145
H -0.1115 -1.9494 1.9460
H -0.2261 0.4437 2.3414
H 0.8473 0.1577 0.9646
H -0.0155 2.2352 -2.2375
H 1.1495 3.5184 -1.7848

17
OCCCSSCBr conformer 2, 1.78 kJ/mol
O -1.5645 0.4188 2.7430
C -0.3288 0.8083 2.1569
C -0.4401 1.0093 0.6570
C -0.8886 -0.2378 -0.0858
S 0.3093 -1.6082 -0.0334
S 1.9599 -0.8460 -0.9385
C 1.7253 -1.2807 -2.6555
Br 0.4588 -0.1566 -3.6302
H -2.1613 1.1684 2.7069
H 0.3661 0.0003 2.3767
H 0.0536 1.7170 2.6274
H -1.1609 1.8067 0.4520
H 0.5204 1.3474 0.2619
H -1.1174 -0.0239 -1.1261
H -1.7731 -0.6670 0.3881
H 2.6832 -1.1598 -3.1529
H 1.3582 -2.2962 -2.7475

17
OCCCSSCBr conformer 3, 5.28 kJ/mol
O 1.2546 1.7514 2.0257
C 1.9166 0.6236 1.4674
C 1.5980 0.5994 -0.0125
C 0.1120 0.4378 -0.3077
S -0.3876 -1.2641 0.1172
S -2.4136 -1.1809 0.1146
C -2.8366 -1.6254 -1.5636
Br -2.5509 -0.2227 -2.8903
H 1.3622 1.7284 2.9772
H 1.5736 -0.2976 1.9449
H 2.9977 0.7030 1.6070
H 1.9302 1.5409 -0.4529
H 2.1704 -0.1991 -0.4898
H -0.4757 1.1247 0.2962
H -0.1005 0.6051 -1.3596
H -2.2512 -2.4750 -1.8945
H -3.8992 -1.8495 -1.5794

17
OCCCSSCBr conformer 4, 5.86 kJ/mol
O 2.0697 2.0546 -1.6248
C 1.4975 1.6343 -0.3956
C 1.1940 0.1471 -0.3919
C 0.7098 -0.3773 0.9478
S -0.8570 0.3415 1.5504
S -2.1590 0.0884 0.0155
C -2.8294 -1.5422 0.3077
Br -1.6652 -3.0149 -0.2301
H 1.4035 1.9671 -2.3088
H 2.2391 1.8658 0.3685
H 0.5988 2.2113 -0.1666
H 0.4494 -0.0817 -1.1585
H 2.1035 -0.3932 -0.6611
H 1.4098 -0.1186 1.7466
H 0.6028 -1.4583 0.9273
H -3.0349 -1.6876 1.3615
H -3.7324 -1.6363 -0.2879

## OCCCSSCCCl

{"conformer": "1", "shape": "H10-O1-C2-C3 67°; O1-C2-C3-C4 62°; C2-C3-C4-S5 -175°; C3-C4-S5-S6 67°; C4-S5-S6-C7 96°", "delta_e_kj_per_mol": 0.00}
{"conformer": "2", "shape": "H10-O1-C2-C3 -62°; O1-C2-C3-C4 -178°; C2-C3-C4-S5 -179°; C3-C4-S5-S6 67°; C4-S5-S6-C7 87°", "delta_e_kj_per_mol": 1.30}
{"conformer": "3", "shape": "H10-O1-C2-C3 180°; O1-C2-C3-C4 179°; C2-C3-C4-S5 177°; C3-C4-S5-S6 65°; C4-S5-S6-C7 -95°", "delta_e_kj_per_mol": 1.30}
{"conformer": "4", "shape": "H10-O1-C2-C3 85°; O1-C2-C3-C4 -54°; C2-C3-C4-S5 -58°; C3-C4-S5-S6 179°; C4-S5-S6-C7 -87°", "delta_e_kj_per_mol": 1.60}
{"conformer": "5", "shape": "H10-O1-C2-C3 -174°; O1-C2-C3-C4 62°; C2-C3-C4-S5 63°; C3-C4-S5-S6 64°; C4-S5-S6-C7 -96°", "delta_e_kj_per_mol": 1.68}

## OCCCSSCOc1ccccc1

{"conformer": "1", "shape": "H15-O1-C2-C3 -83°; O1-C2-C3-C4 50°; C2-C3-C4-S5 49°; C3-C4-S5-S6 49°; C4-S5-S6-C7 83°", "delta_e_kj_per_mol": 0.00}
{"conformer": "2", "shape": "H15-O1-C2-C3 -173°; O1-C2-C3-C4 -174°; C2-C3-C4-S5 -61°; C3-C4-S5-S6 -54°; C4-S5-S6-C7 -82°", "delta_e_kj_per_mol": 5.42}
{"conformer": "3", "shape": "H15-O1-C2-C3 54°; O1-C2-C3-C4 54°; C2-C3-C4-S5 170°; C3-C4-S5-S6 50°; C4-S5-S6-C7 89°", "delta_e_kj_per_mol": 7.93}
{"conformer": "4", "shape": "H15-O1-C2-C3 57°; O1-C2-C3-C4 -79°; C2-C3-C4-S5 63°; C3-C4-S5-S6 65°; C4-S5-S6-C7 87°", "delta_e_kj_per_mol": 10.00}
{"conformer": "5", "shape": "H15-O1-C2-C3 176°; O1-C2-C3-C4 -64°; C2-C3-C4-S5 175°; C3-C4-S5-S6 -63°; C4-S5-S6-C7 -83°", "delta_e_kj_per_mol": 10.68}